## Proton affinities (calculated, isolated molecules, 298.15 K, machine-learned potential, ±3 kJ/mol)

### CC(=O)Nc1cc(O)cc(C(=O)O)n1

| ion formed | atom | proton affinity (kJ/mol) |
| --- | --- | --- |
| CC(=[OH+])Nc1cc(O)cc(C(=O)O)n1 | O | 922 |
| CC(=O)Nc1cc(O)cc(C(O)=[OH+])n1 | O | 858 |
| CC(=O)Nc1cc([OH2+])cc(C(=O)O)n1 | O | 706 |

### CC(=O)Nc1cc(O)cc(CO)n1

| ion formed | atom | proton affinity (kJ/mol) |
| --- | --- | --- |
| CC(=O)Nc1cc([OH2+])cc(CO)n1 | O | 736 |

### CC(=O)Nc1cc(O)nc(Br)c1

| ion formed | atom | proton affinity (kJ/mol) |
| --- | --- | --- |
| CC(=O)Nc1cc(O)[nH+]c(Br)c1 | N | 926 |
| CC(=[OH+])Nc1cc(O)nc(Br)c1 | O | 857 |
| CC(=O)Nc1cc([OH2+])nc(Br)c1 | O | 744 |

### CC(=O)Nc1cc(OC(C)=O)nc(C(F)(F)F)c1

| ion formed | atom | proton affinity (kJ/mol) |
| --- | --- | --- |
| CC(=O)Nc1cc(OC(C)=O)[nH+]c(C(F)(F)F)c1 | N | 933 |
| CC(=O)Oc1cc(NC(C)=[OH+])cc(C(F)(F)F)n1 | O | 843 |

### CC(=O)Nc1cc(S(C)(=O)=O)cc(S(C)(=O)=O)n1

| ion formed | atom | proton affinity (kJ/mol) |
| --- | --- | --- |
| CC(=O)Nc1cc(S(C)(=O)=O)cc(S(C)(=O)=O)[nH+]1 | N | 907 |
| CC(=[OH+])Nc1cc(S(C)(=O)=O)cc(S(C)(=O)=O)n1 | O | 889 |
| CC(=O)Nc1cc(S(C)(=O)=O)cc(S(C)(=O)=[OH+])n1 | O | 835 |
| CC(=O)Nc1cc(S(C)(=O)=[OH+])cc(S(C)(=O)=O)n1 | O | 805 |

### CC(=O)Nc1cc([N+](=O)[O-])cc(C(N)=O)n1

| ion formed | atom | proton affinity (kJ/mol) |
| --- | --- | --- |
| CC(=O)Nc1cc([N+](=O)[O-])cc(C(N)=O)[nH+]1 | N | 907 |
| CC(=[OH+])Nc1cc([N+](=O)[O-])cc(C(N)=O)n1 | O | 879 |
| CC(=O)Nc1cc([N+](=O)[O-])cc(C(N)=[OH+])n1 | O | 872 |

### CC(=O)Oc1cc(C(C)=O)nc(C(C)=O)c1

| ion formed | atom | proton affinity (kJ/mol) |
| --- | --- | --- |
| CC(=O)Oc1cc(C(C)=O)[nH+]c(C(C)=O)c1 | N | 937 |
| CC(=O)Oc1cc(C(C)=O)nc(C(C)=[OH+])c1 | O | 867 |
| CC(=O)c1cc(OC(C)=[OH+])cc(C(C)=O)n1 | O | 799 |

### CC(=O)Oc1cc(C(C)=O)nc(C(F)(F)F)c1

| ion formed | atom | proton affinity (kJ/mol) |
| --- | --- | --- |
| CC(=O)Oc1cc(C(C)=O)[nH+]c(C(F)(F)F)c1 | N | 905 |
| CC(=O)Oc1cc(C(C)=[OH+])nc(C(F)(F)F)c1 | O | 853 |
| CC(=O)c1cc(OC(C)=[OH+])cc(C(F)(F)F)n1 | O | 781 |

### CC(=O)Oc1cc(C(C)C)cc(C=O)n1

| ion formed | atom | proton affinity (kJ/mol) |
| --- | --- | --- |
| CC(=O)Oc1cc(C(C)C)cc(C=O)[nH+]1 | N | 943 |
| CC(=O)Oc1cc(C(C)C)cc(C=[OH+])n1 | O | 861 |

### CC(=O)Oc1cc(C2CC2)cc(C2CC2)n1

| ion formed | atom | proton affinity (kJ/mol) |
| --- | --- | --- |
| CC(=O)Oc1cc(C2CC2)cc(C2CC2)[nH+]1 | N | 979 |
| CC(=O)[OH+]c1cc(C2CC2)cc(C2CC2)n1 | O | 790 |

### CC(=O)Oc1cc(F)cc(CO)n1

| ion formed | atom | proton affinity (kJ/mol) |
| --- | --- | --- |
| CC(=O)Oc1cc(F)cc(CO)[nH+]1 | N | 943 |

### CC(=O)Oc1cc(N(C)C)cc(S(C)(=O)=O)n1

| ion formed | atom | proton affinity (kJ/mol) |
| --- | --- | --- |
| CC(=O)Oc1cc(N(C)C)cc(S(C)(=O)=O)[nH+]1 | N | 966 |
| CC(=O)Oc1cc([NH+](C)C)cc(S(C)(=O)=O)n1 | N | 880 |
| CC(=O)Oc1cc(N(C)C)cc(S(C)(=O)=[OH+])n1 | O | 880 |